Bond strengths of COC(=O)CNC(=O)c1cccc(NC(C)=O)c1 (calculated, gas phase, 298.15 K, ±3 kJ/mol):

bond,radicals formed,bond dissociation enthalpy (kJ/mol)
C-O,[CH3] + CC(=O)Nc1cccc(C(=O)NCC([O])=O)c1,375.4
C-O,C[O] + CC(=O)Nc1cccc(C(=O)NC[C]=O)c1,425.4
C-C,CO[C]=O + [CH2]NC(=O)c1cccc(NC(C)=O)c1,363.3
C-N,[CH2]C(=O)OC + CC(=O)Nc1cccc(C([NH])=O)c1,382.8
C-N,COC(=O)C[NH] + CC(=O)Nc1cccc([C]=O)c1,407.8
C-C,COC(=O)CN[C]=O + CC(=O)Nc1c[c]ccc1,429.9
C-N,COC(=O)CNC(=O)c1c[c]ccc1 + CC([NH])=O,462.2
C-N,COC(=O)CNC(=O)c1cccc([NH])c1 + C[C]=O,351.0
C-C,COC(=O)CNC(=O)c1cccc(N[C]=O)c1 + [CH3],368.8
C-H,[CH2]OC(=O)CNC(=O)c1cccc(NC(C)=O)c1 + [H],418.2
C-H,COC(=O)[CH]NC(=O)c1cccc(NC(C)=O)c1 + [H],351.2
N-H,COC(=O)C[N]C(=O)c1cccc(NC(C)=O)c1 + [H],456.2
C-H,COC(=O)CNC(=O)c1[c]ccc(NC(C)=O)c1 + [H],468.5
C-H,COC(=O)CNC(=O)c1c[c]cc(NC(C)=O)c1 + [H],472.1
C-H,COC(=O)CNC(=O)c1cc[c]c(NC(C)=O)c1 + [H],475.0
N-H,COC(=O)CNC(=O)c1cccc([N]C(C)=O)c1 + [H],407.5
C-H,[CH2]C(=O)Nc1cccc(C(=O)NCC(=O)OC)c1 + [H],409.7
C-H,COC(=O)CNC(=O)c1[c]c(NC(C)=O)ccc1 + [H],467.4